Geometry (calculated, isolated molecules, Å, at the energy minimum)

**N#C/N=C/C=C/c1cccs1, C8H6N2S**

Rotational constants (GHz): 4.654, 0.326, 0.304

17
C8H6N2S
H -0.8070 1.1650 -2.5342
S 0.1806 2.2180 0.7635
C 0.3305 -2.4263 0.8914
C -0.5443 1.7053 -1.6369
N 0.7469 -5.5491 1.9739
H -0.0793 4.5401 0.0894
C -0.1681 3.5306 -0.2744
C -0.0810 -0.3542 -0.2819
H -0.8021 3.7914 -2.3219
C 0.7003 -4.3886 1.9231
H -0.3340 -0.9507 -1.1527
C -0.5416 3.1156 -1.5231
N 0.6792 -3.0468 1.9686
C -0.1731 1.0697 -0.4733
H 0.0639 -2.9678 -0.0174
C 0.2821 -0.9920 0.8505
H 0.5471 -0.4602 1.7555

**N#C/N=C/C=C\c1cccs1, C8H6N2S**

Rotational constants (GHz): 2.280, 0.442, 0.385

17
C8H6N2S
C -0.9471 -0.6365 -2.3967
N -2.4804 2.2364 3.4374
N -0.1530 1.6110 2.7574
H -0.6339 -2.5505 -3.4373
C 1.6469 -0.3211 0.2869
C -0.3183 0.0329 -1.3187
H -0.8262 0.3905 1.2148
H -0.5946 1.0198 -0.9804
C 0.7371 -0.6748 -0.7883
C 0.0180 0.8065 1.7615
C -1.4199 1.9149 3.0868
C -0.3583 -1.8382 -2.6785
H 2.1368 0.6706 2.0796
H -1.7873 -0.2417 -2.9457
H 2.6680 -0.6661 0.1766
C 1.3501 0.4011 1.3888
S 0.9620 -2.1548 -1.6445